Calculated isomers (isolated molecules, 298.15 K)

C14H28N2O4S2Si (±1.4 kJ/mol):

isomer: ΔH relative to the lowest isomer listed (kJ/mol)
- C[C@@H]1[C@H](S(N)(=O)=O)[C@H]2N[C@@H]3S[C@@]3(O)[C@@H](O)[C@H]2CC[C@@H]1[Si](C)(C)C: 158
- C[C@@H]1[C@@H](S(N)(=O)=O)[C@@H]2N[C@H]3S[C@]3(O)[C@@H](O)[C@H]2CC[C@@H]1[Si](C)(C)C: 152
- C[C@@H]1[C@@H](S(N)(=O)=O)[C@H]2N[C@@H]3S[C@]3(O)[C@@H](O)[C@H]2CC[C@H]1[Si](C)(C)C: 30
- C[C@@H]1[C@@H](S(N)(=O)=O)[C@@H]2N[C@H]3S[C@@]3(O)[C@H](O)[C@H]2CC[C@@H]1[Si](C)(C)C: 0

C5H7ClO (±0.7 kJ/mol):

- CC(=O)/C=C\CCl: 5
- CC(=O)/C=C/CCl: 0

C14H17NO (±1.1 kJ/mol):

- C=CC/C=C\OCC(=C)c1ccc(N)cc1: 2
- C=CC/C=C/OCC(=C)c1ccc(N)cc1: 0

C4H4F3N3 (±1.9 kJ/mol):

- Nc1cc(C(F)(F)F)n[nH]1: 70
- Nc1cc(C(F)(F)F)[nH]n1: 65
- Nc1c[nH]c(C(F)(F)F)n1: 22
- Nc1nc(C(F)(F)F)c[nH]1: 0

C17H21N3O (±4 kJ/mol):

- C[C@@H](NO)c1ccccc1CN[C@H]1Cc2ccncc2C1: 251
- CC[C@@H]1[C@@H]2[C@@H](NC(=O)c3ccccc3)CC[C@@H]2N[C@H]1C#N: 65
- O=C(Nc1ccc2ccccc2c1)N[C@@H]1CCCCCN1: 0

C13H16N4O3S2 (±4 kJ/mol):

- O=[N+]([O-])[C@@H]1CCSC[C@H]1Cc1ccc(OCc2ncn[nH]2)s1: 247
- CN(C)c1nccc(S(=O)(=O)c2cnncc2CCO)c1S: 160
- CC(C)(COc1ccncn1)Sc1ncc(S(C)(=O)=O)cn1: 0

C8H10N2O2S (±1 kJ/mol):

- CC(=O)NC/C(=N\O)c1cccs1: 0
- CC(=O)NC/C(=N/O)c1cccs1: 0

C7H7F3O3 (±1 kJ/mol):

- C=C(/C=C\CC(=O)O)OC(F)(F)F: 7
- C=C(/C=C/CC(=O)O)OC(F)(F)F: 0